Reaction thermochemistry, calculated (gas phase, 298.15 K, machine-learned potential, ±0.7 kcal/mol):

reaction: type, reaction enthalpy (kcal/mol), ΔG (kcal/mol)
- CS(=O)C1C=CC(CC#N)C=C1 + chlorine (ClCl) ⇌ N#CCC1C=CC(S(=O)CCl)C=C1 + hydrogen chloride (Cl): chlorination of a saturated carbon, -25.4, -24.6
- CS(=O)C1C=CC(CC#N)C=C1 + water (O) ⇌ CS(=O)C1C=CC(CC(N)=O)C=C1: addition of water to the C≡N bond, -17.1, -6.6
- CS(=O)C1C=CC(CC#N)C=C1 + bromine (BrBr) ⇌ CS(=O)C1C=CC(CC#N)C(Br)C1Br: addition of bromine to the C=C bond, -23.1, -11.4
- CS(=O)C1C=CC(CC#N)C=C1 + hydrogen bromide (Br) ⇌ CS(=O)C1C=CC(CC#N)CC1Br: addition of hydrogen bromide to the C=C bond, -14.2, -3.4
- CS(=O)C1C=CCC=C1 + hydrogen bromide (Br) ⇌ CS(=O)C1C=CCC(Br)C1: addition of hydrogen bromide to the C=C bond, -14.6, -3.2
- CS(=O)C1C=CCC=C1 + water (O) ⇌ CS(=O)C1C=CCC(O)C1: addition of water to the C=C bond, -9.5, 3.2
- CS(=O)C1C=CCC=C1 + chlorine (ClCl) ⇌ CS(=O)C1(Cl)C=CCC=C1 + hydrogen chloride (Cl): chlorination of a saturated carbon, -28.9, -28.0
- CS(=O)C1C=CCC=C1 + hydrogen ([H][H]) ⇌ CS(=O)C1C=CCCC1: hydrogenation of the C=C bond, -26.3, -17.1
- CSC1C=CC(c2ccc(Cl)cc2)C=C1 + hydrogen ([H][H]) ⇌ CSC1C=CC(c2ccc(Cl)cc2)CC1: hydrogenation of the C=C bond, -25.8, -16.9
- CSC1C=CC(c2ccc(Cl)cc2)C=C1 + chlorine (ClCl) ⇌ ClCSC1C=CC(c2ccc(Cl)cc2)C=C1 + hydrogen chloride (Cl): chlorination of a saturated carbon, -27.1, -25.7
- CSC1C=CC(c2ccc(Cl)cc2)C=C1 + nitric acid (O[N+](=O)[O-]) ⇌ CSC1C=CC(c2ccc(Cl)cc2[N+](=O)[O-])C=C1 + water (O): nitration of the aromatic ring with nitric acid, -26.5, -24.7
- CSC1C=CC(c2ccc(Cl)cc2)C=C1 + chlorine (ClCl) ⇌ CSC1C=CC(Cl)(c2ccc(Cl)cc2)C=C1 + hydrogen chloride (Cl): chlorination of a saturated carbon, -29.7, -28.8
- ClCC1C=CC(C2CO2)C=C1 + methane (C) ⇌ CC1C=CC(C2CO2)C=C1 + chloromethane (CCl): exchange of groups with methane, 4.4, 3.0
- ClCC1C=CC(C2CO2)C=C1 + hydrogen bromide (Br) ⇌ ClCC1C=CC(C2CO2)CC1Br: addition of hydrogen bromide to the C=C bond, -16.1, -4.7
- ClCC1C=CC(C2CO2)C=C1 + hydrogen ([H][H]) ⇌ ClCC1C=CC(C2CO2)CC1: hydrogenation of the C=C bond, -27.6, -18.6
- ClCC1C=CC(C2CO2)C=C1 + hydrogen chloride (Cl) ⇌ ClCC1C=CC(C2CO2)C(Cl)C1: addition of hydrogen chloride to the C=C bond, -14.7, -3.5